# Reaction enthalpies from bond strengths, calculated (isolated molecules, 298.15 K, bond dissociation enthalpies in kJ/mol, ±3 kJ/mol)

COc1ccc(C2C=CCC2)cc1 + bromine, BrBr -> hydrogen bromide, Br + COc1ccc(C2C=CCC2Br)cc1; broken H-C in COc1ccc(C2C=CCC2)cc1 407, Br-Br in bromine, BrBr 192; formed H-Br in hydrogen bromide, Br 365, C-Br in COc1ccc(C2C=CCC2Br)cc1 290; ΔH 599 - 655 = -56 kJ/mol